## Enthalpies of isomers, calculated (isolated molecules, 298.15 K)

### C8H14O3 (±0.2 kcal/mol)

| isomer | relative enthalpy (kcal/mol) |
| --- | --- |
| CC(C)(C)[C@H]1C(=O)OC[C@@H]1O | 0.0 |
| CC(C)(C)[C@H]1C(=O)OC[C@H]1O | 1.3 |

### C15H30OSi (±0.7 kcal/mol)

| isomer | relative enthalpy (kcal/mol) |
| --- | --- |
| CC(C)[C@]12CCCO[C@H]1[C@@H]([Si](C)(C)C)CCC2 | 0.0 |
| CO[C@H]1C[C@H]2[C@@H](C(C)C)[C@H](C)[C@H]2[C@H]1[Si](C)(C)C | 21.7 |

### C7H11ClO2S (±0.5 kcal/mol)

| isomer | relative enthalpy (kcal/mol) |
| --- | --- |
| CC#C[C@H](Cl)CCS(C)(=O)=O | 0.0 |
| C=CO[C@H](/C=C/[S@@](C)=O)CCl | 12.0 |
| C=CO[C@H](/C=C\CCl)[S@@](C)=O | 13.2 |

### C8H7F3N2O (±0.6 kcal/mol)

| isomer | relative enthalpy (kcal/mol) |
| --- | --- |
| NC(=O)Nc1ccc(C(F)(F)F)cc1 | 0.0 |
| CC(=O)Nc1ncccc1C(F)(F)F | 12.7 |
| CC(=O)Nc1cccnc1C(F)(F)F | 15.1 |
| N=C(COC(F)(F)F)c1ccncc1 | 35.6 |
| FC(F)(F)O[C@H]1N[C@@H]1c1ccncc1 | 51.8 |
| O/N=C(\CC(F)(F)F)c1ccncc1 | 58.5 |
| O=N[C@H](Cc1ccncc1)C(F)(F)F | 79.2 |
| FC(F)(F)O[N@]1C[C@H]1c1ccncc1 | 83.8 |